**Computed conformers (isolated molecules, atoms numbered as in the SMILES, hydrogens last, machine-learned potential, ±0.4 kJ/mol)**

C=C[C@@H](CCO)S/C=C\F:

conformer: shape, relative energy (kJ/mol)
1: C1-C2-C3-C4 123°; C2-C3-C4-C5 -64°; C3-C4-C5-O6 -61°; C4-C5-O6-H19 178°; C2-C3-S7-C8 63°, 0.0
2: C1-C2-C3-C4 -10°; C2-C3-C4-C5 -176°; C3-C4-C5-O6 -86°; C4-C5-O6-H19 64°; C2-C3-S7-C8 -65°, 0.4
3: C1-C2-C3-C4 123°; C2-C3-C4-C5 -171°; C3-C4-C5-O6 62°; C4-C5-O6-H19 -173°; C2-C3-S7-C8 64°, 0.8
4: C1-C2-C3-C4 124°; C2-C3-C4-C5 -167°; C3-C4-C5-O6 61°; C4-C5-O6-H19 69°; C2-C3-S7-C8 65°, 3.7
5: C1-C2-C3-C4 -9°; C2-C3-C4-C5 -175°; C3-C4-C5-O6 173°; C4-C5-O6-H19 173°; C2-C3-S7-C8 -65°, 4.8

C=C[C@@H](CCO)S/C=C/OC(C)=O:

1: C1-C2-C3-C4 131°; C2-C3-C4-C5 -64°; C3-C4-C5-O6 -178°; C4-C5-O6-H22 -179°; C2-C3-S7-C8 62°, 0.0
2: C1-C2-C3-C4 118°; C2-C3-C4-C5 -62°; C3-C4-C5-O6 -61°; C4-C5-O6-H22 176°; C2-C3-S7-C8 -65°, 2.3
3: C1-C2-C3-C4 118°; C2-C3-C4-C5 -171°; C3-C4-C5-O6 61°; C4-C5-O6-H22 68°; C2-C3-S7-C8 -67°, 4.8
4: C1-C2-C3-C4 125°; C2-C3-C4-C5 62°; C3-C4-C5-O6 -69°; C4-C5-O6-H22 -63°; C2-C3-S7-C8 63°, 5.6
5: C1-C2-C3-C4 116°; C2-C3-C4-C5 -179°; C3-C4-C5-O6 173°; C4-C5-O6-H22 67°; C2-C3-S7-C8 -75°, 8.0

C=C[C@@H](CCO)S/C=C\OC(C)=O:

1: C1-C2-C3-C4 123°; C2-C3-C4-C5 -64°; C3-C4-C5-O6 -61°; C4-C5-O6-H22 177°; C2-C3-S7-C8 63°, 0.0
2: C1-C2-C3-C4 125°; C2-C3-C4-C5 -170°; C3-C4-C5-O6 -79°; C4-C5-O6-H22 63°; C2-C3-S7-C8 66°, 1.3
3: C1-C2-C3-C4 125°; C2-C3-C4-C5 -159°; C3-C4-C5-O6 -72°; C4-C5-O6-H22 44°; C2-C3-S7-C8 85°, 3.3
4: C1-C2-C3-C4 123°; C2-C3-C4-C5 -71°; C3-C4-C5-O6 -61°; C4-C5-O6-H22 -67°; C2-C3-S7-C8 57°, 3.4
5: C1-C2-C3-C4 114°; C2-C3-C4-C5 -63°; C3-C4-C5-O6 -60°; C4-C5-O6-H22 177°; C2-C3-S7-C8 -67°, 8.4

C=C[C@@H](CCO)S/C=C/P(C)C:

1: C1-C2-C3-C4 125°; C2-C3-C4-C5 -64°; C3-C4-C5-O6 -62°; C4-C5-O6-H21 176°; C2-C3-S7-C8 62°, 0.0
2: C1-C2-C3-C4 123°; C2-C3-C4-C5 175°; C3-C4-C5-O6 49°; C4-C5-O6-H21 -80°; C2-C3-S7-C8 64°, 0.0
3: C1-C2-C3-C4 -10°; C2-C3-C4-C5 -175°; C3-C4-C5-O6 -83°; C4-C5-O6-H21 60°; C2-C3-S7-C8 -66°, 1.1
4: C1-C2-C3-C4 123°; C2-C3-C4-C5 -171°; C3-C4-C5-O6 -79°; C4-C5-O6-H21 63°; C2-C3-S7-C8 68°, 2.4
5: C1-C2-C3-C4 -18°; C2-C3-C4-C5 -65°; C3-C4-C5-O6 -58°; C4-C5-O6-H21 91°; C2-C3-S7-C8 -65°, 8.3